**Calculated reaction thermochemistry (gas phase, 298.15 K, ±0.8 kcal/mol)**

{"reaction": "CC(C)(C)CNC(=O)C(N)C(N)=O + ClCl (chlorine) -> CC(C)(CCl)CNC(=O)C(N)C(N)=O + Cl (hydrogen chloride)", "delta_h_kcal_per_mol": -28.3, "delta_g_kcal_per_mol": -27.6}
{"reaction": "CC(C)(C)CNC(=O)C(N)C(N)=O + ClCl (chlorine) -> CC(C)(C)CNC(=O)C(N)(Cl)C(N)=O + Cl (hydrogen chloride)", "delta_h_kcal_per_mol": -27.8, "delta_g_kcal_per_mol": -27.0}
{"reaction": "CC(C)(C)CNC(=O)C(N)C(N)=O + O (water) -> CC(C)(C)CN + NC(=O)C(N)C(=O)O", "delta_h_kcal_per_mol": 10.9, "delta_g_kcal_per_mol": 9.2}
{"reaction": "CC(C)(C)CNC(=O)C(N)C(N)=O + C (methane) -> CC(C)(C)CNC(=O)CN + CC(N)=O (acetamide)", "delta_h_kcal_per_mol": 10.6, "delta_g_kcal_per_mol": 5.8}
{"reaction": "CC(C)(C)CNC(=O)C(N)C(N)=O + O (water) -> CC(C)(C)CNC(=O)C(N)C(=O)O + N (ammonia)", "delta_h_kcal_per_mol": 3.2, "delta_g_kcal_per_mol": 3.4}
{"reaction": "CC(C)(C)CNC(=O)C(N)C(N)=O + C (methane) -> CC(N)C(=O)NCC(C)(C)C + NC=O (formamide)", "delta_h_kcal_per_mol": 13.2, "delta_g_kcal_per_mol": 9.8}